## Computed electron affinities of radicals (isolated molecules, 298.15 K, ±0.02 eV)

radical: anion; electron affinity (eV)
- C=CCC(=NO)C([O])=O: C=CCC(=NO)C(=O)[O-]; 3.735